Conformers, calculated (gas phase, atoms numbered as in the SMILES, hydrogens last, machine-learned potential, ±0.4 kJ/mol)

C1C[C@H]2C[C@H](Cc3nn[nH]n3)C[C@H]2O1:

conformer: shape, relative energy (kJ/mol)
1: C4-C5-C6-C7 62°; C5-C6-C7-N8 -89°, 0.0
2: C4-C5-C6-C7 176°; C5-C6-C7-N8 -80°, 0.5
3: C4-C5-C6-C7 -61°; C5-C6-C7-N8 86°, 1.5
4: C4-C5-C6-C7 61°; C5-C6-C7-N8 58°, 3.9
5: C4-C5-C6-C7 60°; C5-C6-C7-N8 -103°, 4.4

C1C[C@H]2C[C@@H](Cc3nn[nH]n3)C[C@H]2O1:

1: C4-C5-C6-C7 -62°; C5-C6-C7-N8 -73°, 0.0
2: C4-C5-C6-C7 180°; C5-C6-C7-N8 71°, 0.3
3: C4-C5-C6-C7 -61°; C5-C6-C7-N8 93°, 0.5
4: C4-C5-C6-C7 63°; C5-C6-C7-N8 -84°, 1.3
5: C4-C5-C6-C7 62°; C5-C6-C7-N8 89°, 2.6

CC(=O)[C@H]1C[C@H]2N[C@H](NO)C[C@H]21:

1: C1-C2-C4-C5 174°; N7-C8-N9-O10 64°; C8-N9-O10-H23 123°, 0.0
2: C1-C2-C4-C5 175°; N7-C8-N9-O10 52°; C8-N9-O10-H23 121°, 9.3
3: C1-C2-C4-C5 37°; N7-C8-N9-O10 63°; C8-N9-O10-H23 126°, 9.3
4: C1-C2-C4-C5 -180°; N7-C8-N9-O10 70°; C8-N9-O10-H23 -131°, 9.8
5: C1-C2-C4-C5 20°; N7-C8-N9-O10 50°; C8-N9-O10-H23 123°, 11.2